## Calculated enthalpies of isomers (isolated molecules, 298.15 K)

### C10H9NS (±0.5 kcal/mol)

isomer                     ΔH relative to the lowest isomer listed (kcal/mol)
N#CCC1=C[C@@H](c2cccs2)C1  26.4
N#CC/C=C/C=C/c1cccs1       12.4
CS/C=C/c1ccc(C#N)cc1       0.0

### C7H9BrO2 (±0.2 kcal/mol)

isomer               ΔH relative to the lowest isomer listed (kcal/mol)
O=C(/C=C\Br)OCC1CC1  3.0
O=C(/C=C/Br)OCC1CC1  0.0

### C5H6ClNO2 (±0.19 kcal/mol)

isomer             ΔH relative to the lowest isomer listed (kcal/mol)
C=CCC(=O)O/N=C/Cl  2.3
C=CCC(=O)O/N=C\Cl  0.0

### C10H8F3NO2 (±0.3 kcal/mol)

isomer                                 ΔH relative to the lowest isomer listed (kcal/mol)
O=C1N[C@@H](Oc2ccccc2)[C@H]1C(F)(F)F   2.3
O=C1N[C@@H](Oc2ccccc2)[C@@H]1C(F)(F)F  0.0